Enthalpies of isomers (calculated, isolated molecules, 298.15 K, ±1.7 kJ/mol)

C14H12FNO:

isomer	enthalpy above the lowest of these (kJ/mol)
O[C@@H](/C=C\c1ccncc1)c1ccc(F)cc1	12.3
O[C@@H](/C=C/c1ccncc1)c1ccc(F)cc1	0.0

C12H16:

isomer	enthalpy above the lowest of these (kJ/mol)
C#CC/C(=C\C1CCC1)C1CC1	124.6
C#C[C@@H](C=C)C[C@@H](C=C)C(=C)C	75.9
CC#C/C=C/C=C/C=C/C(C)C	0.0